## Acidities of C#CC1CCN(Br)C1 (calculated, gas phase, 298.15 K, ±0.5 kcal/mol)

| ion formed | atom | deprotonation enthalpy (kcal/mol) |
| --- | --- | --- |
| [C-]#CC1CCN(Br)C1 | C | 373.5 |